Calculated conformers of NN[C@@]12C[C@@H](F)CC[C@]13COCC[C@@H]3N2 (gas phase, atoms numbered as in the SMILES, hydrogens last, machine-learned potential, ±0.1 kcal/mol)

conformer: shape | ΔE (kcal/mol)
1: H16-N1-N2-C3 152°; N1-N2-C3-C4 69° | 0.00
2: H16-N1-N2-C3 -34°; N1-N2-C3-C4 71° | 2.58
3: H16-N1-N2-C3 -91°; N1-N2-C3-C4 70° | 3.16
4: H16-N1-N2-C3 104°; N1-N2-C3-C4 70° | 4.68